Geometry (calculated, gas phase, Å, at the energy minimum)

22
C8H10F2O2
H 0.299 -2.291 -1.741
H -1.289 1.670 -0.995
O -0.320 0.302 1.310
C 0.306 1.835 2.973
H 0.298 0.216 -3.227
F -1.503 -3.051 -1.377
C 0.744 0.968 1.834
O 1.864 0.844 1.424
H -0.187 1.227 3.728
C -0.077 -0.461 0.165
H -0.415 2.567 2.616
H 0.191 2.324 -1.836
C -0.298 0.208 -2.327
C 0.435 0.278 -1.014
H -1.191 -0.399 -2.373
C -0.417 -1.745 0.233
H 1.509 0.383 -1.052
C -0.360 1.459 -1.503
C -0.274 -2.684 -0.907
H -0.811 -2.157 1.151
H 1.169 2.335 3.397
F 0.327 -3.827 -0.478

Structure: CC(=O)O/C(=C/C(F)F)C1CC1

22
C8H10F2O2
O -0.970 0.577 -1.912
C 0.659 -1.563 0.837
F -3.704 0.268 1.262
H 0.445 2.631 -2.594
C 0.549 2.405 -1.539
C -0.139 1.113 -1.236
H 0.066 3.186 -0.952
C 2.066 -1.203 1.244
H 2.097 -2.877 -0.222
H 2.513 -1.797 2.025
C 1.819 -1.844 -0.086
C -2.647 0.433 0.420
F -2.176 1.698 0.620
H 2.319 -0.155 1.251
O 0.305 0.616 -0.045
H 1.910 -1.221 -0.963
H -3.018 0.383 -0.602
H 1.595 2.363 -1.250
C -1.613 -0.591 0.736
H -1.985 -1.502 1.181
C -0.305 -0.506 0.496
H 0.214 -2.414 1.331

Structure: CC(=O)O/C(=C\C(F)F)C1CC1

26
C7H8BN3O5S2
O -2.192 -0.445 1.741
C -0.188 -3.168 0.922
B -0.608 -1.100 -0.023
C 3.656 -0.887 -2.961
H -0.003 2.202 1.176
O 4.817 -0.661 -3.197
O 0.125 -1.918 0.867
C 2.915 -0.165 -1.902
H -1.715 -2.522 -0.784
N 1.650 -0.376 -1.631
O -1.830 1.479 3.279
H 0.438 0.700 1.985
S 3.609 1.025 -0.894
S -1.838 0.937 1.956
N 2.195 1.256 -0.091
H -2.600 2.964 1.029
H -0.747 0.910 -0.845
C -0.229 1.139 1.241
C 1.287 0.450 -0.605
H -2.895 1.562 -0.063
H -3.902 1.798 1.387
C -2.909 1.925 0.961
H 3.066 -1.635 -3.508
C -0.124 0.411 -0.096
N -0.476 -4.291 0.944
O -1.505 -1.588 -0.887

Structure: CS(=O)(=O)C[C@H](B(O)OC#N)c1nsc(C=O)n1

24
C8H13NO2
H 0.763 -1.379 -0.809
H -1.723 -2.970 1.023
H -0.249 -1.457 2.391
C -2.124 -2.129 1.585
C 1.202 1.129 -0.424
C -1.062 -1.058 1.784
C 1.875 2.292 -2.217
H 0.127 1.323 1.362
H -1.486 -0.202 2.310
O 0.177 -1.689 -0.112
C 1.083 2.340 -1.023
C 2.412 1.051 -2.260
H 2.023 3.074 -2.940
H 1.376 0.071 1.408
H 0.500 3.166 -0.655
O 2.016 0.322 -1.178
H -2.473 -2.497 2.548
H -2.992 -1.737 1.055
H -2.116 -0.680 -0.662
C -0.452 -0.551 0.483
H 3.068 0.551 -2.948
N -1.478 0.038 -0.346
C 0.601 0.526 0.792
H -1.070 0.467 -1.167

Structure: CC[C@](N)(O)Cc1ccco1

22
C6H8N4O3S
C -0.155 -1.030 -0.275
C -0.344 1.060 0.561
H 2.654 -2.667 -2.389
H -2.954 1.325 -1.034
O 1.297 -3.540 -0.484
O 3.174 -2.493 0.802
C -2.404 2.544 0.636
N 2.973 -2.098 -1.619
H 3.973 -2.126 -1.490
H 2.723 0.118 1.038
H -0.616 -1.888 -0.744
C -3.330 1.586 -0.048
N -1.068 2.192 0.842
C 1.692 0.081 0.710
C 1.186 -1.049 0.072
N 0.940 1.141 0.956
H -4.297 2.071 -0.120
H -3.405 0.657 0.512
O -2.756 3.635 1.028
H -0.537 2.913 1.307
S 2.185 -2.455 -0.225
N -0.933 0.024 -0.036

Structure: CC(=O)Nc1ncc(S(N)(=O)=O)cn1